# Computed electron affinities of radicals (gas phase, 298.15 K, machine-learned potential, ±0.02 eV)

| radical | anion | electron affinity (eV) |
| --- | --- | --- |
| [CH2]C(=O)ON=CN(C)C | [CH2-]C(=O)ON=CN(C)C | 1.738 |
| [CH2]C(=O)NCC(=O)OC(C)=O | [CH2-]C(=O)NCC(=O)OC(C)=O | 2.187 |
| CC(=O)[N]CC(=O)OC(C)=O | CC(=O)[N-]CC(=O)OC(C)=O | 3.415 |
| CC(=O)N[CH]C(=O)OC(C)=O | CC(=O)N[CH-]C(=O)OC(C)=O | 2.322 |
| [CH2]C(=O)OC(=O)CNC(C)=O | [CH2-]C(=O)OC(=O)CNC(C)=O | 2.708 |
| [O]CCC(O)CBr | [O-]CCC(O)CBr | 2.837 |
| [O]C(CBr)CCO | [O-]C(CBr)CCO | 3.128 |
| N#C[C](CC1CC1)C1CC1 | N#C[C-](CC1CC1)C1CC1 | 1.321 |
| O=C(OCCl)[C](O)F | O=C(OCCl)[C-](O)F | 1.737 |
| [O]C(F)C(=O)OCCl | O=C(OCCl)C([O-])F | 3.426 |
| [CH2]C(=O)Nc1cccc(C(C)(C)C)c1 | [CH2-]C(=O)Nc1cccc(C(C)(C)C)c1 | 1.891 |
| CC(=O)[N]c1cccc(C(C)(C)C)c1 | CC(=O)[N-]c1cccc(C(C)(C)C)c1 | 2.658 |
| [CH2]C(=O)NCN=CCCl | [CH2-]C(=O)NCN=CCCl | 1.927 |
| CC(=O)[N]CN=CCCl | CC(=O)[N-]CN=CCCl | 3.027 |